# Reaction enthalpies from bond strengths (calculated, gas phase, 298.15 K, bond dissociation enthalpies in kJ/mol, from a machine-learned potential, ±2 kJ/mol)

COP(=O)(OC)OCC(=O)CS + C (methane) → CCC(=O)CS + COP(=O)(O)OC; broken C-O in COP(=O)(OC)OCC(=O)CS 353.3, C-H in C (methane) 438.0; formed C-C in CCC(=O)CS 353.7, O-H in COP(=O)(O)OC 475.8; ΔH 791.3 - 829.5 = -38.2 kJ/mol